## Electron affinities of radicals, computed (isolated molecules, 298.15 K, ±0.5 kcal/mol)

radical: anion, electron affinity (kcal/mol)
CC(=O)c1cocc1C([O])=O: CC(=O)c1cocc1C(=O)[O-], 91.9
[C]#Cc1cccc(NC(=O)CBr)c1: [C-]#Cc1cccc(NC(=O)CBr)c1, 78.0
C#Cc1cccc([N]C(=O)CBr)c1: C#Cc1cccc([N-]C(=O)CBr)c1, 74.8
C#Cc1cccc(NC(=O)[CH]Br)c1: C#Cc1cccc(NC(=O)[CH-]Br)c1, 52.7
N#C[CH]OC(=O)C(O)CO: N#C[CH-]OC(=O)C(O)CO, 46.6
N#CCOC(=O)[C](O)CO: N#CCOC(=O)[C-](O)CO, 46.7
N#CCOC(=O)C([O])CO: N#CCOC(=O)C([O-])CO, 74.0
N#CCOC(=O)C(O)C[O]: N#CCOC(=O)C(O)C[O-], 69.7
Cc1cccc([N]CS)c1: Cc1cccc([N-]CS)c1, 46.1
Cc1cccc(NC[S])c1: Cc1cccc(NC[S-])c1, 56.6
C=CN1CC[C](C#N)C1: C=CN1CC[C-](C#N)C1, 35.3